# Calculated electron affinities of radicals (isolated molecules, 298.15 K, ±3 kJ/mol)

radical: anion | electron affinity (kJ/mol)
[CH2]C(=O)c1cc(C(O)C(F)(F)F)c(NO)cn1: [CH2-]C(=O)c1cc(C(O)C(F)(F)F)c(NO)cn1 | 213.4
CC(=O)c1cc(C(O)C(F)(F)F)c(N[O])cn1: CC(=O)c1cc(C(O)C(F)(F)F)c(N[O-])cn1 | 249.3
[CH2]C(=O)c1cc(C#N)cc2cc(P(C)CP(C)C)ccc12: [CH2-]C(=O)c1cc(C#N)cc2cc(P(C)CP(C)C)ccc12 | 259.0
CC(=O)c1cc(C(O)C(F)(F)F)c([N]O)cn1: CC(=O)c1cc(C(O)C(F)(F)F)c([N-]O)cn1 | 273.6
CC(=O)c1cc(C#N)ccc1N=Cc1oncc1[C](F)C(N)=O: CC(=O)c1cc(C#N)ccc1N=Cc1oncc1[C-](F)C(N)=O | 297.2
[CH2]C(=O)c1cc(C#N)ccc1N=Cc1oncc1C(F)C(N)=O: [CH2-]C(=O)c1cc(C#N)ccc1N=Cc1oncc1C(F)C(N)=O | 300.3
CC(=O)c1cc(C([NH])=O)cs1: CC(=O)c1cc(C([NH-])=O)cs1 | 322.8
CC(=O)c1cc(C([O])C(F)(F)F)c(NO)cn1: CC(=O)c1cc(C([O-])C(F)(F)F)c(NO)cn1 | 377.6
CC(=O)c1cc(C#N)ccc1N=Cc1oncc1C(F)C([NH])=O: CC(=O)c1cc(C#N)ccc1N=Cc1oncc1C(F)C([NH-])=O | 405.4